Bond lengths and angles of C1CC[C@@H]2CNC[C@H]2SC1, computed (gas phase, atoms numbered as in the SMILES, hydrogens last)

bond: length (Å)
- C1-C2: 1.531
- C2-C3: 1.527
- C3-C4: 1.521
- C4-C5: 1.533
- C5-N6: 1.461
- N6-C7: 1.465
- C7-C8: 1.554
- C8-S9: 1.805
- S9-C10: 1.815
- C10-C1: 1.531
- C8-C4: 1.538
- C1-H11: 1.092
- C1-H12: 1.092
- C2-H13: 1.092
- C2-H14: 1.094
- C3-H15: 1.094
- C3-H16: 1.093
- C4-H17: 1.095
- C5-H18: 1.094
- C5-H19: 1.089
- N6-H20: 1.013
- C7-H21: 1.090
- C7-H22: 1.089
- C8-H23: 1.091
- C10-H24: 1.091
- C10-H25: 1.089

angle: value (degrees)
- C2-C1-C10: 114.3
- C1-C2-C3: 116.7
- C2-C3-C4: 114.6
- C3-C4-C5: 114.7
- C3-C4-C8: 113.3
- C5-C4-C8: 102.2
- C4-C5-N6: 106.0
- C5-N6-C7: 103.9
- N6-C7-C8: 107.3
- C7-C8-S9: 110.0
- C7-C8-C4: 104.9
- S9-C8-C4: 114.7
- C8-S9-C10: 102.0
- S9-C10-C1: 116.8